Bond dissociation enthalpies, calculated (isolated molecules, 298.15 K, machine-learned potential, ±2 kJ/mol)

**Clc1cccc(OCC2CC2)c1**

bond	radicals formed	bond dissociation enthalpy (kJ/mol)
C-Cl	chlorine atom ([Cl]) + [c]1cccc(OCC2CC2)c1	405.2
C-O	Clc1c[c]ccc1 + [O]CC1CC1	425.9
C-O	[O]c1cccc(Cl)c1 + [CH2]C1CC1	275.2
C-C	[CH2]Oc1cccc(Cl)c1 + [CH]1CC1	408.2
C-H	Clc1[c]ccc(OCC2CC2)c1 + hydrogen atom ([H])	483.0
C-H	Clc1c[c]cc(OCC2CC2)c1 + hydrogen atom ([H])	471.9
C-H	Clc1cc[c]c(OCC2CC2)c1 + hydrogen atom ([H])	474.2
C-H	Clc1cccc(O[CH]C2CC2)c1 + hydrogen atom ([H])	396.8
C-H	Clc1cccc(OC[C]2CC2)c1 + hydrogen atom ([H])	451.5
C-H	Clc1cccc(OCC2[CH]C2)c1 + hydrogen atom ([H])	456.0
C-H	Clc1[c]c(OCC2CC2)ccc1 + hydrogen atom ([H])	478.2

**N#CCC(=O)c1cccc(C2CC2)c1**

bond	radicals formed	bond dissociation enthalpy (kJ/mol)
C-C	[C]#N + [CH2]C(=O)c1cccc(C2CC2)c1	470.8
C-C	[CH2]C#N + O=[C]c1cccc(C2CC2)c1	313.1
C-C	N#CC[C]=O + [c]1cccc(C2CC2)c1	420.7
C-C	N#CCC(=O)c1c[c]ccc1 + [CH]1CC1	475.7
C-H	N#C[CH]C(=O)c1cccc(C2CC2)c1 + hydrogen atom ([H])	381.1
C-H	N#CCC(=O)c1[c]ccc(C2CC2)c1 + hydrogen atom ([H])	471.5
C-H	N#CCC(=O)c1c[c]cc(C2CC2)c1 + hydrogen atom ([H])	472.1
C-H	N#CCC(=O)c1cc[c]c(C2CC2)c1 + hydrogen atom ([H])	471.7
C-H	N#CCC(=O)c1cccc([C]2CC2)c1 + hydrogen atom ([H])	410.7
C-H	N#CCC(=O)c1cccc(C2[CH]C2)c1 + hydrogen atom ([H])	454.4
C-H	N#CCC(=O)c1[c]c(C2CC2)ccc1 + hydrogen atom ([H])	463.7

**CC(C)C1CC(=O)N(F)C1**

bond	radicals formed	bond dissociation enthalpy (kJ/mol)
C-C	methyl radical ([CH3]) + C[CH]C1CC(=O)N(F)C1	372.4
C-C	isopropyl radical (C[CH]C) + O=C1C[CH]CN1F	367.6
F-N	CC(C)C1C[N]C(=O)C1 + fluorine atom ([F])	295.5
C-H	[CH2]C(C)C1CC(=O)N(F)C1 + hydrogen atom ([H])	428.1
C-H	C[C](C)C1CC(=O)N(F)C1 + hydrogen atom ([H])	409.7
C-H	CC(C)[C]1CC(=O)N(F)C1 + hydrogen atom ([H])	411.2
C-H	CC(C)C1[CH]C(=O)N(F)C1 + hydrogen atom ([H])	401.1
C-H	CC(C)C1[CH]N(F)C(=O)C1 + hydrogen atom ([H])	401.4

**FC(F)(F)C=CCl**

bond	radicals formed	bond dissociation enthalpy (kJ/mol)
C-F	fluorine atom ([F]) + F[C](F)C=CCl	480.5
C-C	F[C](F)F + [CH]=CCl	454.4
C-Cl	[CH]=CC(F)(F)F + chlorine atom ([Cl])	397.6
C-H	FC(F)(F)[C]=CCl + hydrogen atom ([H])	485.2
C-H	FC(F)(F)C=[C]Cl + hydrogen atom ([H])	460.2

**C=Cc1cocc1CO**

bond	radicals formed	bond dissociation enthalpy (kJ/mol)
C-C	vinyl radical ([CH]=C) + OCc1[c]coc1	519.4
C-C	C=Cc1[c]coc1 + [CH2]O	444.9
C-O	[CH2]c1cocc1C=C + hydroxyl radical ([OH])	350.1
C-H	[CH]=Cc1cocc1CO + hydrogen atom ([H])	467.9
C-H	C=[C]c1cocc1CO + hydrogen atom ([H])	440.3
C-H	C=Cc1[c]occ1CO + hydrogen atom ([H])	501.2
C-H	C=Cc1co[c]c1CO + hydrogen atom ([H])	500.7
C-H	C=Cc1cocc1[CH]O + hydrogen atom ([H])	363.9
O-H	C=Cc1cocc1C[O] + hydrogen atom ([H])	446.6

**O=[N+]([O-])c1cccc2ccc(C3CC3)cc12**

bond	radicals formed	bond dissociation enthalpy (kJ/mol)
C-C	O=[N+]([O-])c1cccc2cc[c]cc12 + [CH]1CC1	475.6
C-H	O=[N+]([O-])c1[c]ccc2ccc(C3CC3)cc12 + hydrogen atom ([H])	481.4
C-H	O=[N+]([O-])c1c[c]cc2ccc(C3CC3)cc12 + hydrogen atom ([H])	476.1
C-H	O=[N+]([O-])c1cc[c]c2ccc(C3CC3)cc12 + hydrogen atom ([H])	474.6
C-H	O=[N+]([O-])c1cccc2[c]cc(C3CC3)cc12 + hydrogen atom ([H])	473.7
C-H	O=[N+]([O-])c1cccc2c[c]c(C3CC3)cc12 + hydrogen atom ([H])	470.0
C-H	O=[N+]([O-])c1cccc2ccc([C]3CC3)cc12 + hydrogen atom ([H])	404.7
C-H	O=[N+]([O-])c1cccc2ccc(C3[CH]C3)cc12 + hydrogen atom ([H])	453.7
C-H	O=[N+]([O-])c1cccc2ccc(C3CC3)[c]c12 + hydrogen atom ([H])	466.8
C-N	O=[N+][O-] + [c]1cccc2ccc(C3CC3)cc12	296.3

**COC(=O)c1cccc([SiH3])c1**

bond	radicals formed	bond dissociation enthalpy (kJ/mol)
C-O	methyl radical ([CH3]) + [O]C(=O)c1cccc([SiH3])c1	367.3
C-O	methoxy radical (C[O]) + O=[C]c1cccc([SiH3])c1	421.3
C-C	CO[C]=O + [SiH3]c1c[c]ccc1	449.5
C-Si	COC(=O)c1c[c]ccc1 + [SiH3]	409.7
C-H	[CH2]OC(=O)c1cccc([SiH3])c1 + hydrogen atom ([H])	415.2
C-H	COC(=O)c1[c]ccc([SiH3])c1 + hydrogen atom ([H])	475.4
C-H	COC(=O)c1c[c]cc([SiH3])c1 + hydrogen atom ([H])	471.8
C-H	COC(=O)c1cc[c]c([SiH3])c1 + hydrogen atom ([H])	465.9
Si-H	COC(=O)c1cccc([SiH2])c1 + hydrogen atom ([H])	377.5
C-H	COC(=O)c1[c]c([SiH3])ccc1 + hydrogen atom ([H])	469.4